**Calculated binding of pairs of molecules (gas phase, best geometry found, against the relaxed molecules far apart, machine-learned potential, ±0.1 kcal/mol)**

| pair | energy gained on contact (kcal/mol) | closest contact |
| --- | --- | --- |
| methyl formate, COC=O with chlorine, ClCl | 3.5 | O···Cl 2.79 Å |
| guanidinium, NC(N)=[NH2+] with acetone, CC(C)=O | 23.3 | H···O 1.92 Å |
| FC[SiH3] with hydrogen chloride, Cl | 4.0 | F···H 1.97 Å |